Heats of reaction (calculated, gas phase, 298.15 K, machine-learned potential, ±0.6 kcal/mol):

reaction: reaction enthalpy (kcal/mol); Gibbs energy of reaction (kcal/mol)
- NC1CCC(=O)C(Br)C1 + N (ammonia) ⇌ NC1CCC(=O)C(N)C1 + Br (hydrogen bromide): 2.1; 2.5
- NC1CCC(=O)C(Br)C1 + C#N (hydrogen cyanide) ⇌ N#CC1(O)CCC(N)CC1Br: -15.2; -3.3
- NC1CCC(=O)C(Br)C1 + ClCl (chlorine) ⇌ NC1CCC(=O)C(Br)C1Cl + Cl (hydrogen chloride): -29.8; -29.1
- NC1CCC(=O)C(Br)C1 + [H][H] (hydrogen) ⇌ NC1CCC(O)C(Br)C1: -19.0; -10.0
- NC1CCC(=O)C(C(F)(F)F)C1 + ClCl (chlorine) ⇌ NC1(Cl)CCC(=O)C(C(F)(F)F)C1 + Cl (hydrogen chloride): -36.1; -35.2
- NC1CCC(=O)C(C(F)(F)F)C1 + CN (methylamine) ⇌ CN=C1CCC(N)CC1C(F)(F)F + O (water): -0.6; 0.4
- NC1CCC(=O)C(C(F)(F)F)C1 + CO (methanol) ⇌ COC1(O)CCC(N)CC1C(F)(F)F: -9.9; 3.7
- NC1CCC(=O)C(C(F)(F)F)C1 + O (water) ⇌ NC1CCC(O)(O)C(C(F)(F)F)C1: -7.6; 4.5
- NC1CCC(=O)C(Cl)C1 + O (water) ⇌ NC1CCC(O)(O)C(Cl)C1: -9.8; 2.2
- NC1CCC(=O)C(Cl)C1 + CN (methylamine) ⇌ CN=C1CCC(N)CC1Cl + O (water): -2.1; -1.0
- NC1CCC(=O)C(Cl)C1 + O (water) ⇌ NC1CCC(=O)C(O)C1 + Cl (hydrogen chloride): 0.5; 1.4
- NC1CCC(=O)C(Cl)C1 + NO (hydroxylamine) ⇌ NC1CCC(=NO)C(Cl)C1 + O (water): -12.3; -10.7
- NC1CCC(=O)C(F)C1 + NO (hydroxylamine) ⇌ NC1CCC(=NO)C(F)C1 + O (water): -11.8; -10.3
- NC1CCC(=O)C(F)C1 + CO (methanol) ⇌ COC1(O)CCC(N)CC1F: -13.4; 0.2
- NC1CCC(=O)C(F)C1 + C#N (hydrogen cyanide) ⇌ N#CC1(O)CCC(N)CC1F: -16.2; -4.6
- NC1CCC(=O)C(F)C1 + [H][H] (hydrogen) ⇌ NC1CCC(O)C(F)C1: -19.8; -10.7